Proton affinities, computed (isolated molecules, 298.15 K, machine-learned potential, ±0.5 kcal/mol)

CN(C)C=CC=CC=O:

| ion formed | atom | proton affinity (kcal/mol) |
| --- | --- | --- |
| CN(C)C=CC=CC=[OH+] | O | 232.9 |
| C[NH+](C)C=CC=CC=O | N | 212.1 |

CC(=O)Oc1cc2cccc([N+](=O)[O-])c2[nH]1:

| ion formed | atom | proton affinity (kcal/mol) |
| --- | --- | --- |
| CC(=[OH+])Oc1cc2cccc([N+](=O)[O-])c2[nH]1 | O | 191.5 |

CC(=O)C(F)Cc1ccc(Cl)cc1:

| ion formed | atom | proton affinity (kcal/mol) |
| --- | --- | --- |
| CC(=[OH+])C(F)Cc1ccc(Cl)cc1 | O | 194.6 |

NC(Cl)C(=O)OCCO:

| ion formed | atom | proton affinity (kcal/mol) |
| --- | --- | --- |
| [NH3+]C(Cl)C(=O)OCCO | N | 207.8 |
| NC(Cl)C(=[OH+])OCCO | O | 202.8 |

COC1C(=O)NC(=O)C1S:

| ion formed | atom | proton affinity (kcal/mol) |
| --- | --- | --- |
| COC1C(=O)NC(=[OH+])C1S | O | 198.5 |
| COC1C(=[OH+])NC(=O)C1S | O | 197.9 |
| COC1C(=O)NC(=O)C1[SH2+] | S | 188.1 |
| C[OH+]C1C(=O)NC(=O)C1S | O | 185.7 |

COC(=O)C=NCCC(=O)O:

| ion formed | atom | proton affinity (kcal/mol) |
| --- | --- | --- |
| COC(=O)C=[NH+]CCC(=O)O | N | 222.4 |
| COC(=[OH+])C=NCCC(=O)O | O | 210.2 |

CC(=O)NC(N)C(=O)NCC(N)=O:

| ion formed | atom | proton affinity (kcal/mol) |
| --- | --- | --- |
| CC(=O)NC([NH3+])C(=O)NCC(N)=O | N | 226.4 |
| CC(=O)NC(N)C(=O)NCC(N)=[OH+] | O | 224.6 |
| CC(=O)NC(N)C(=[OH+])NCC(N)=O | O | 223.1 |
| CC(=[OH+])NC(N)C(=O)NCC(N)=O | O | 215.3 |

C#CCNCC(C)=O:

| ion formed | atom | proton affinity (kcal/mol) |
| --- | --- | --- |
| C#CC[NH2+]CC(C)=O | N | 222.0 |